Geometry (calculated, isolated molecules, Å, at the energy minimum):

52
C19H29NO2S
H -0.392 0.704 -2.297
H 0.785 -3.140 -0.546
H -0.367 1.356 3.713
N -1.330 1.554 1.812
H 0.705 1.520 2.317
H -2.993 -1.235 0.891
H 1.637 -0.183 -2.772
C 4.713 -1.278 0.754
C -2.926 -0.153 1.030
C 1.477 -3.203 0.289
O 0.999 -0.701 -1.021
C 3.748 -2.271 0.820
H 3.965 -3.204 1.323
H -5.573 1.821 0.665
H 1.980 -4.168 0.256
C 0.101 0.192 -0.303
H 4.054 0.432 -3.066
H -3.065 1.599 -0.174
C 3.013 1.330 -1.412
H -1.602 -0.357 2.673
C -0.456 -0.568 0.894
H -0.185 2.922 2.895
H 0.698 1.026 0.066
O 2.022 0.379 -3.455
C -0.246 1.847 2.738
H 5.679 -1.427 1.216
C 4.444 -0.103 0.063
C -5.413 0.745 0.693
H -4.848 -0.803 -0.706
C 3.209 0.108 -0.548
C -3.199 0.521 -0.309
H -2.184 1.978 2.160
H 0.894 -3.165 1.210
H -2.173 -1.023 -1.430
H -5.040 0.790 -1.445
H -0.823 -1.538 0.553
S -4.318 0.348 2.104
C -1.574 0.125 1.681
H 5.207 0.660 -0.024
C 2.230 -0.887 -0.414
C -4.680 0.267 -0.558
H 0.382 -0.775 1.563
H -2.706 0.346 -2.380
H 2.044 1.804 -1.249
C 3.151 1.029 -2.904
H 3.778 2.060 -1.142
C 2.492 -2.096 0.237
C -2.262 0.067 -1.422
H -6.371 0.251 0.836
H -1.055 1.791 -1.096
H 3.265 1.966 -3.450
C -0.892 0.738 -1.329
SMILES: CN[C@@H]1C[C@@H](Oc2c(C)cccc2CCO)CC[C@H]2CCS[C@@H]21